Calculated tautomeric equilibria (isolated molecules, 298.15 K, ±3 kJ/mol)

tautomer A: tautomer B, ΔH (A to B) (kJ/mol), ΔG (A to B) (kJ/mol)
CC(=O)Nc1cc(C(C)(C)C)nc(C(F)(F)F)c1: CC(=O)N=c1cc(C(C)(C)C)[nH]c(C(F)(F)F)c1, 80, 80
CC(=O)Nc1cc(C(C)(C)C)nc(C(F)(F)F)c1: C=C(O)N=c1cc(C(C)(C)C)[nH]c(C(F)(F)F)c1, 153, 156
CC(=O)Nc1cc(C(C)(C)C)nc(C(F)(F)F)c1: C=C(O)Nc1cc(C(C)(C)C)nc(C(F)(F)F)c1, 98, 101
CC(=O)Nc1cc(C(C)(C)C)nc(C(F)(F)F)c1: CC(O)=Nc1cc(C(C)(C)C)nc(C(F)(F)F)c1, 42, 44